**Bond dissociation enthalpies (calculated, gas phase, 298.15 K, from a machine-learned potential, ±0.6 kcal/mol)**

FC(F)(F)c1ccc(-c2ccccn2)cc1

| bond | radicals formed | bond dissociation enthalpy (kcal/mol) |
| --- | --- | --- |
| C-F | [F] + F[C](F)c1ccc(-c2ccccn2)cc1 | 118.0 |
| C-C | F[C](F)F + [c]1ccc(-c2ccccn2)cc1 | 110.8 |
| C-C | FC(F)(F)c1cc[c]cc1 + [c]1ccccn1 | 114.6 |
| C-H | FC(F)(F)c1[c]cc(-c2ccccn2)cc1 + [H] | 114.0 |
| C-H | FC(F)(F)c1c[c]c(-c2ccccn2)cc1 + [H] | 112.0 |
| C-H | FC(F)(F)c1ccc(-c2[c]cccn2)cc1 + [H] | 111.7 |
| C-H | FC(F)(F)c1ccc(-c2c[c]ccn2)cc1 + [H] | 112.2 |
| C-H | FC(F)(F)c1ccc(-c2cc[c]cn2)cc1 + [H] | 113.8 |
| C-H | FC(F)(F)c1ccc(-c2ccc[c]n2)cc1 + [H] | 107.2 |

CCC1CCN(C(C)=O)CC1

| bond | radicals formed | bond dissociation enthalpy (kcal/mol) |
| --- | --- | --- |
| C-C | [CH3] + [CH2]C1CCN(C(C)=O)CC1 | 89.4 |
| C-C | [CH2]C + CC(=O)N1CC[CH]CC1 | 88.0 |
| C-N | CCC1CC[N]CC1 + C[C]=O | 91.5 |
| C-C | CCC1CCN([C]=O)CC1 + [CH3] | 85.7 |
| C-H | [CH2]CC1CCN(C(C)=O)CC1 + [H] | 101.1 |
| C-H | C[CH]C1CCN(C(C)=O)CC1 + [H] | 98.8 |
| C-H | CC[C]1CCN(C(C)=O)CC1 + [H] | 97.5 |
| C-H | CCC1[CH]CN(C(C)=O)CC1 + [H] | 100.6 |
| C-H | CCC1C[CH]N(C(C)=O)CC1 + [H] | 93.5 |
| C-H | [CH2]C(=O)N1CCC(CC)CC1 + [H] | 99.2 |

CC(=O)NC1COC(N(C)C)C1

| bond | radicals formed | bond dissociation enthalpy (kcal/mol) |
| --- | --- | --- |
| C-C | [CH3] + CN(C)C1CC(N[C]=O)CO1 | 88.1 |
| C-N | C[C]=O + CN(C)C1CC([NH])CO1 | 97.8 |
| C-N | CC([NH])=O + CN(C)C1C[CH]CO1 | 95.9 |
| C-N | CC(=O)NC1C[CH]OC1 + C[N]C | 80.8 |
| C-N | C[N]C1CC(NC(C)=O)CO1 + [CH3] | 79.5 |
| C-H | [CH2]C(=O)NC1COC(N(C)C)C1 + [H] | 98.4 |
| N-H | CC(=O)[N]C1COC(N(C)C)C1 + [H] | 108.1 |
| C-H | CC(=O)N[C]1COC(N(C)C)C1 + [H] | 95.8 |
| C-H | CC(=O)NC1[CH]OC(N(C)C)C1 + [H] | 94.9 |
| C-H | CC(=O)NC1CO[C](N(C)C)C1 + [H] | 92.6 |
| C-H | [CH2]N(C)C1CC(NC(C)=O)CO1 + [H] | 95.6 |
| C-H | CC(=O)NC1[CH]C(N(C)C)OC1 + [H] | 100.1 |

CC(=O)Oc1ccc2nc(OC(C)=O)[nH]c2c1

| bond | radicals formed | bond dissociation enthalpy (kcal/mol) |
| --- | --- | --- |
| C-C | [CH3] + CC(=O)Oc1nc2ccc(O[C]=O)cc2[nH]1 | 93.5 |
| C-O | C[C]=O + CC(=O)Oc1nc2ccc([O])cc2[nH]1 | 72.6 |
| C-O | CC([O])=O + CC(=O)Oc1nc2cc[c]cc2[nH]1 | 99.9 |
| C-O | CC(=O)Oc1ccc2n[c][nH]c2c1 + CC([O])=O | 106.2 |
| C-O | CC(=O)Oc1ccc2nc([O])[nH]c2c1 + C[C]=O | 66.1 |
| C-C | CC(=O)Oc1ccc2nc(O[C]=O)[nH]c2c1 + [CH3] | 96.1 |
| C-H | [CH2]C(=O)Oc1ccc2nc(OC(C)=O)[nH]c2c1 + [H] | 98.5 |
| C-H | CC(=O)Oc1[c]cc2nc(OC(C)=O)[nH]c2c1 + [H] | 114.9 |
| C-H | CC(=O)Oc1c[c]c2nc(OC(C)=O)[nH]c2c1 + [H] | 114.9 |
| C-H | [CH2]C(=O)Oc1nc2ccc(OC(C)=O)cc2[nH]1 + [H] | 98.2 |
| N-H | CC(=O)OC1=Nc2ccc(OC(C)=O)cc2[N]1 + [H] | 98.0 |
| C-H | CC(=O)Oc1[c]c2[nH]c(OC(C)=O)nc2cc1 + [H] | 114.2 |